## Bond strengths (calculated, gas phase, 298.15 K, machine-learned potential, ±0.5 kcal/mol)

### CSN1C=CCC1

bond: radicals formed, bond dissociation enthalpy (kcal/mol)
C-H: CSN1C=[C]CC1 + [H], 116.9
C-H: CSN1[C]=CCC1 + [H], 116.9
C-H: [CH2]SN1C=CCC1 + [H], 94.2
C-H: CSN1[CH]CC=C1 + [H], 89.8
C-H: CSN1C=C[CH]C1 + [H], 81.5
C-S: [CH3] + [S]N1C=CCC1, 54.7
N-S: C[S] + C1=C[N]CC1, 45.7

### CN(CC(=O)O)C(=O)CCl

O-H: CN(CC([O])=O)C(=O)CCl + [H], 111.1
C-O: CN(C[C]=O)C(=O)CCl + [OH], 109.5
C-H: [CH2]N(CC(=O)O)C(=O)CCl + [H], 95.2
C-H: CN(CC(=O)O)C(=O)[CH]Cl + [H], 93.8
C-N: [CH3] + O=C(O)C[N]C(=O)CCl, 91.7
C-N: C[N]CC(=O)O + O=[C]CCl, 90.4
C-H: CN([CH]C(=O)O)C(=O)CCl + [H], 87.6
C-N: C[N]C(=O)CCl + [CH2]C(=O)O, 85.4
C-C: [CH2]N(C)C(=O)CCl + O=[C]O, 84.7
C-C: CN([C]=O)CC(=O)O + [CH2]Cl, 82.5
C-Cl: [CH2]C(=O)N(C)CC(=O)O + [Cl], 78.0

### CCCC(=O)c1cccc(SC)c1

C-H: CCCC(=O)c1cc[c]c(SC)c1 + [H], 113.4
C-H: CCCC(=O)c1c[c]cc(SC)c1 + [H], 112.8
C-H: CCCC(=O)c1[c]ccc(SC)c1 + [H], 112.5
C-H: CCCC(=O)c1[c]c(SC)ccc1 + [H], 111.8
C-H: [CH2]CCC(=O)c1cccc(SC)c1 + [H], 101.4
C-H: C[CH]CC(=O)c1cccc(SC)c1 + [H], 98.7
C-C: CCC[C]=O + CSc1c[c]ccc1, 98.1
C-H: [CH2]Sc1cccc(C(=O)CCC)c1 + [H], 94.7
C-H: CC[CH]C(=O)c1cccc(SC)c1 + [H], 92.0
C-C: [CH3] + [CH2]CC(=O)c1cccc(SC)c1, 89.6
C-S: CCCC(=O)c1c[c]ccc1 + C[S], 86.8
C-C: [CH2]CC + CSc1cccc([C]=O)c1, 84.5
C-C: [CH2]C + [CH2]C(=O)c1cccc(SC)c1, 83.7
C-S: CCCC(=O)c1cccc([S])c1 + [CH3], 68.1